Computed bond lengths and angles (isolated molecules, atoms numbered as in the SMILES, hydrogens last)

**FC(F)(F)O[C@H]1CCCC[C@@H](CSc2ccncc2)CS1**

| bond | length (Å) |
| --- | --- |
| F1-C2 | 1.336 |
| C2-F3 | 1.321 |
| C2-F4 | 1.341 |
| C2-O5 | 1.338 |
| O5-C6 | 1.451 |
| C6-C7 | 1.528 |
| C7-C8 | 1.531 |
| C8-C9 | 1.527 |
| C9-C10 | 1.537 |
| C10-C11 | 1.526 |
| C11-C12 | 1.526 |
| C12-S13 | 1.811 |
| S13-C14 | 1.760 |
| C14:C15 | 1.392 |
| C15:C16 | 1.390 |
| C16:N17 | 1.334 |
| N17:C18 | 1.336 |
| C18:C19 | 1.387 |
| C11-C20 | 1.524 |
| C20-S21 | 1.809 |
| S21-C6 | 1.812 |
| C19:C14 | 1.396 |

| angle | value (degrees) |
| --- | --- |
| F1-C2-F3 | 108.5 |
| F1-C2-F4 | 106.4 |
| F1-C2-O5 | 113.1 |
| F3-C2-F4 | 108.2 |
| F3-C2-O5 | 108.3 |
| F4-C2-O5 | 112.3 |
| C2-O5-C6 | 115.4 |
| O5-C6-C7 | 107.6 |
| O5-C6-S21 | 112.0 |
| C7-C6-S21 | 118.5 |
| C6-C7-C8 | 117.8 |
| C7-C8-C9 | 118.8 |
| C8-C9-C10 | 115.9 |
| C9-C10-C11 | 113.5 |

**FC(F)(F)O[C@H]1CCCC[C@H]1S**

| bond | length (Å) |
| --- | --- |
| F1-C2 | 1.336 |
| C2-F3 | 1.323 |
| C2-F4 | 1.341 |
| C2-O5 | 1.335 |
| O5-C6 | 1.453 |
| C6-C7 | 1.522 |
| C7-C8 | 1.525 |
| C8-C9 | 1.524 |
| C9-C10 | 1.527 |
| C10-C11 | 1.525 |
| C11-S12 | 1.812 |
| C11-C6 | 1.524 |

| angle | value (degrees) |
| --- | --- |
| F1-C2-F3 | 108.2 |
| F1-C2-F4 | 106.3 |
| F1-C2-O5 | 112.9 |
| F3-C2-F4 | 108.1 |
| F3-C2-O5 | 108.3 |
| F4-C2-O5 | 112.8 |
| C2-O5-C6 | 116.1 |
| O5-C6-C7 | 109.3 |
| O5-C6-C11 | 106.7 |
| C7-C6-C11 | 111.0 |
| C6-C7-C8 | 111.7 |
| C7-C8-C9 | 111.0 |
| C8-C9-C10 | 111.1 |
| C9-C10-C11 | 110.7 |

**FC(F)(F)O[C@H]1CCCC[C@@H]1S**

| bond | length (Å) |
| --- | --- |
| F1-C2 | 1.337 |
| C2-F3 | 1.341 |
| C2-F4 | 1.322 |
| C2-O5 | 1.335 |
| O5-C6 | 1.450 |
| C6-C7 | 1.519 |
| C7-C8 | 1.525 |
| C8-C9 | 1.523 |
| C9-C10 | 1.524 |
| C10-C11 | 1.528 |
| C11-S12 | 1.815 |
| C11-C6 | 1.519 |

| angle | value (degrees) |
| --- | --- |
| F1-C2-F3 | 106.2 |
| F1-C2-F4 | 108.1 |
| F1-C2-O5 | 112.9 |
| F3-C2-F4 | 108.2 |
| F3-C2-O5 | 112.9 |
| F4-C2-O5 | 108.3 |
| C2-O5-C6 | 116.2 |
| O5-C6-C7 | 109.2 |
| O5-C6-C11 | 107.2 |
| C7-C6-C11 | 111.3 |
| C6-C7-C8 | 110.7 |
| C7-C8-C9 | 110.7 |
| C8-C9-C10 | 110.7 |
| C9-C10-C11 | 111.5 |

**FC(F)(F)O[C@H]1CCCC[C@H]2S[C@@H](S)C[C@H]2C1**

| bond | length (Å) |
| --- | --- |
| F1-C2 | 1.321 |
| C2-F3 | 1.344 |
| C2-F4 | 1.343 |
| C2-O5 | 1.329 |
| O5-C6 | 1.458 |
| C6-C7 | 1.521 |
| C7-C8 | 1.535 |
| C8-C9 | 1.530 |
| C9-C10 | 1.525 |
| C10-C11 | 1.522 |
| C11-S12 | 1.832 |
| S12-C13 | 1.814 |
| C13-S14 | 1.823 |
| C13-C15 | 1.530 |
| C15-C16 | 1.531 |
| C16-C17 | 1.536 |
| C17-C6 | 1.522 |
| C16-C11 | 1.538 |

| angle | value (degrees) |
| --- | --- |
| F1-C2-F3 | 108.1 |
| F1-C2-F4 | 108.1 |
| F1-C2-O5 | 108.9 |
| F3-C2-F4 | 105.9 |
| F3-C2-O5 | 112.8 |
| F4-C2-O5 | 112.9 |
| C2-O5-C6 | 115.5 |
| O5-C6-C7 | 106.0 |
| O5-C6-C17 | 105.8 |
| C7-C6-C17 | 119.1 |
| C6-C7-C8 | 114.7 |
| C7-C8-C9 | 114.5 |
| C8-C9-C10 | 116.2 |
| C9-C10-C11 | 115.3 |

**FC(F)(F)O[C@H]1CCCCC[C@H](COc2nnno2)C1**

| bond | length (Å) |
| --- | --- |
| F1-C2 | 1.319 |
| C2-F3 | 1.341 |
| C2-F4 | 1.342 |
| C2-O5 | 1.334 |
| O5-C6 | 1.459 |
| C6-C7 | 1.520 |
| C7-C8 | 1.532 |
| C8-C9 | 1.538 |
| C9-C10 | 1.533 |
| C10-C11 | 1.529 |
| C11-C12 | 1.529 |
| C12-C13 | 1.516 |
| C13-O14 | 1.450 |
| O14-C15 | 1.304 |
| C15:N16 | 1.305 |
| N16:N17 | 1.371 |
| N17:N18 | 1.247 |
| N18:O19 | 1.437 |
| C12-C20 | 1.534 |
| C20-C6 | 1.520 |
| O19:C15 | 1.316 |

| angle | value (degrees) |
| --- | --- |
| F1-C2-F3 | 108.2 |
| F1-C2-F4 | 108.3 |
| F1-C2-O5 | 108.8 |
| F3-C2-F4 | 106.1 |
| F3-C2-O5 | 112.5 |
| F4-C2-O5 | 112.7 |
| C2-O5-C6 | 115.4 |
| O5-C6-C7 | 105.3 |
| O5-C6-C20 | 108.6 |
| C7-C6-C20 | 116.6 |
| C6-C7-C8 | 116.0 |
| C7-C8-C9 | 117.6 |
| C8-C9-C10 | 117.2 |
| C9-C10-C11 | 116.4 |

**FC(F)(F)O[C@H]1CCCCC[C@@H]1CC[C@H]1CCS[C@H](S)C1**

| bond | length (Å) |
| --- | --- |
| F1-C2 | 1.322 |
| C2-F3 | 1.343 |
| C2-F4 | 1.343 |
| C2-O5 | 1.330 |
| O5-C6 | 1.459 |
| C6-C7 | 1.521 |
| C7-C8 | 1.528 |
| C8-C9 | 1.528 |
| C9-C10 | 1.531 |
| C10-C11 | 1.526 |
| C11-C12 | 1.538 |
| C12-C13 | 1.530 |
| C13-C14 | 1.525 |
| C14-C15 | 1.528 |
| C15-C16 | 1.528 |
| C16-C17 | 1.521 |
| C17-S18 | 1.805 |
| S18-C19 | 1.805 |
| C19-S20 | 1.828 |
| C19-C21 | 1.527 |
| C12-C6 | 1.529 |
| C21-C15 | 1.529 |

| angle | value (degrees) |
| --- | --- |
| F1-C2-F3 | 107.9 |
| F1-C2-F4 | 108.1 |
| F1-C2-O5 | 108.7 |
| F3-C2-F4 | 105.9 |
| F3-C2-O5 | 113.0 |
| F4-C2-O5 | 113.0 |
| C2-O5-C6 | 116.0 |
| O5-C6-C7 | 105.5 |
| O5-C6-C12 | 108.5 |
| C7-C6-C12 | 116.1 |
| C6-C7-C8 | 117.2 |
| C7-C8-C9 | 113.3 |
| C8-C9-C10 | 114.7 |
| C9-C10-C11 | 115.2 |